## Calculated enthalpies of homolysis (isolated molecules, 298.15 K, machine-learned potential, ±0.5 kcal/mol)

### CC(=O)SCC1CC1

bond	radicals formed	enthalpy of homolysis (kcal/mol)
C-S	CC(=O)[S] + [CH2]C1CC1	75.3
C-S	acetyl radical, C[C]=O + [S]CC1CC1	75.9
C-C	methyl radical, [CH3] + O=[C]SCC1CC1	83.4
C-C	[CH2]SC(C)=O + [CH]1CC1	93.3
C-H	CC(=O)S[CH]C1CC1 + hydrogen atom, [H]	93.5
C-H	[CH2]C(=O)SCC1CC1 + hydrogen atom, [H]	97.2
C-H	CC(=O)SC[C]1CC1 + hydrogen atom, [H]	105.8
C-H	CC(=O)SCC1[CH]C1 + hydrogen atom, [H]	108.8

### N=C(CB(O)O)OCc1ccc([N+](=O)[O-])cc1

bond	radicals formed	enthalpy of homolysis (kcal/mol)
C-O	N=C([O])CB(O)O + [CH2]c1ccc([N+](=O)[O-])cc1	65.4
C-N	N=C(CB(O)O)OCc1cc[c]cc1 + O=[N+][O-]	73.4
C-H	N=C(CB(O)O)O[CH]c1ccc([N+](=O)[O-])cc1 + hydrogen atom, [H]	86.1
C-H	N=C([CH]B(O)O)OCc1ccc([N+](=O)[O-])cc1 + hydrogen atom, [H]	91.8
C-C	N=[C]OCc1ccc([N+](=O)[O-])cc1 + [CH2]B(O)O	94.0
C-O	N=[C]CB(O)O + [O]Cc1ccc([N+](=O)[O-])cc1	96.5
N-H	[N]=C(CB(O)O)OCc1ccc([N+](=O)[O-])cc1 + hydrogen atom, [H]	98.9
C-B	[CH2]C(=N)OCc1ccc([N+](=O)[O-])cc1 + O[B]O	101.1
C-C	[CH2]OC(=N)CB(O)O + O=[N+]([O-])c1cc[c]cc1	102.6
C-H	N=C(CB(O)O)OCc1[c]cc([N+](=O)[O-])cc1 + hydrogen atom, [H]	113.3
C-H	N=C(CB(O)O)OCc1c[c]c([N+](=O)[O-])cc1 + hydrogen atom, [H]	115.5
O-H	N=C(CB([O])O)OCc1ccc([N+](=O)[O-])cc1 + hydrogen atom, [H]	116.3
B-O	N=C(C[B]O)OCc1ccc([N+](=O)[O-])cc1 + hydroxyl radical, [OH]	150.8

### C=CCC(=N)OCCF

bond	radicals formed	enthalpy of homolysis (kcal/mol)
C-C	allyl radical, [CH2]C=C + N=[C]OCCF	80.7
C-O	C=CCC(=N)[O] + [CH2]CF	81.4
C-H	C=C[CH]C(=N)OCCF + hydrogen atom, [H]	82.8
C-C	[CH2]OC(=N)CC=C + [CH2]F	90.8
C-C	vinyl radical, [CH]=C + [CH2]C(=N)OCCF	95.0
C-H	C=CCC(=N)O[CH]CF + hydrogen atom, [H]	97.3
C-H	C=CCC(=N)OC[CH]F + hydrogen atom, [H]	99.4
N-H	C=CCC(=[N])OCCF + hydrogen atom, [H]	99.4
C-O	C=CC[C]=N + [O]CCF	100.0
C-H	C=[C]CC(=N)OCCF + hydrogen atom, [H]	108.4
C-H	[CH]=CCC(=N)OCCF + hydrogen atom, [H]	112.0
C-F	[CH2]COC(=N)CC=C + fluorine atom, [F]	112.6